Calculated reaction enthalpies from bond strengths (gas phase, 298.15 K, bond dissociation enthalpies in kJ/mol, ±2 kJ/mol):

CN(C)c1cccc(C2CC2)c1 + OO (hydrogen peroxide) → CN(C)c1cccc(O)c1 + OC1CC1 (hydroxycyclopropane)
Broken: C-C in CN(C)c1cccc(C2CC2)c1 469, O-O in OO (hydrogen peroxide) 210
Formed: C-O in CN(C)c1cccc(O)c1 466, C-O in OC1CC1 (hydroxycyclopropane) 430
ΔH = 679 - 896 = -217 kJ/mol